Distorted molecules, calculated positions (Å), relaxed positions (Å), forces (kcal/mol/Å, ±0.2) and work on the way back, half of force times distance (kcal/mol). Atoms in the order of the SMILES, hydrogens last

**C=CCC[C@H](C=C)C(=C)C**

26
positions, relaxed positions, forces, work
C 1.385 -0.842 -2.888 1.241 -0.948 -2.858 -160.5 -139.0 125.8 20.8
C 0.151 -1.478 -2.175 0.217 -1.443 -2.163 121.6 5.7 -7.1 4.1
C -0.880 -0.620 -1.504 -0.886 -0.624 -1.569 -83.2 -23.8 -82.8 3.0
C -1.172 -0.731 0.073 -0.985 -0.793 -0.051 257.3 -182.1 -139.8 38.4
C 0.338 -0.405 0.505 0.249 -0.275 0.686 -212.5 162.7 175.5 35.9
C 0.300 -0.497 2.109 0.209 -0.528 2.171 -394.5 -109.0 -401.3 7.2
C -0.618 -1.134 2.725 -0.819 -1.015 2.865 -194.0 -19.1 98.9 25.3
C 0.535 1.100 0.389 0.493 1.200 0.432 -55.9 26.3 15.2 2.8
C 1.621 1.536 -0.180 1.646 1.627 -0.086 -53.0 149.6 27.8 7.5
C -0.627 2.282 0.978 -0.608 2.149 0.802 -10.7 -136.1 -125.5 20.0
H 1.963 -1.538 -3.324 2.010 -1.589 -3.264 52.7 -45.4 -33.8 1.4
H 1.237 0.047 -3.255 1.329 0.115 -3.037 -7.9 114.9 -36.7 -0.5
H 0.176 -2.659 -1.878 0.166 -2.515 -1.991 1.3 69.1 -20.5 6.1
H -1.889 -1.078 -2.236 -1.837 -0.927 -2.014 48.8 34.1 53.1 9.7
H -0.727 0.408 -1.943 -0.731 0.428 -1.821 -7.4 -17.2 23.9 1.3
H -1.089 -1.897 0.195 -1.115 -1.852 0.185 -36.6 49.1 5.4 1.6
H -1.933 -0.210 0.257 -1.879 -0.282 0.312 -131.0 91.5 58.8 -5.2
H 1.155 -0.814 0.283 1.121 -0.807 0.292 131.7 -95.8 -71.0 -2.9
H 0.914 -0.377 2.592 1.119 -0.263 2.701 478.4 113.2 334.0 73.7
H -1.790 -1.274 2.473 -1.752 -1.290 2.393 67.9 -4.9 -20.2 2.1
H -0.830 -1.132 3.864 -0.750 -1.155 3.934 43.0 -3.1 -33.4 0.6
H 1.657 2.704 -0.149 1.831 2.680 -0.250 16.6 -50.9 -11.1 2.6
H 2.426 0.998 -0.359 2.428 0.932 -0.359 81.2 -56.7 -32.5 2.0
H -1.573 1.880 0.288 -1.501 1.970 0.201 46.9 37.4 41.8 1.6
H -0.825 1.928 1.931 -0.896 2.023 1.847 -6.9 9.6 47.5 -1.3
H -0.326 3.245 0.666 -0.299 3.180 0.645 6.7 19.9 8.2 -0.6

Sum of the work: 257.0 kcal/mol. Energy above the relaxed shape: 250.2 kcal/mol

**PC[C@H]1CO1**

12
positions, relaxed positions, forces, work
P -0.551 0.494 1.914 -0.652 0.487 2.027 4.6 -11.5 206.2 11.5
C -0.905 -0.129 0.513 -0.962 -0.314 0.385 -91.5 -172.6 -244.2 34.2
C -0.283 0.240 -0.828 -0.097 0.198 -0.724 106.0 -116.9 42.2 14.5
C 1.154 -0.479 -0.861 1.167 -0.448 -1.061 -67.9 207.8 -173.2 20.1
O -0.159 -0.762 -1.838 0.011 -0.626 -1.888 17.6 34.9 45.1 2.7
H 0.796 0.410 2.127 0.757 0.378 2.008 24.9 6.2 -12.6 0.2
H -0.794 1.711 1.639 -0.636 1.825 1.566 -2.1 98.0 -13.6 5.9
H -1.996 -0.141 0.145 -2.016 -0.165 0.145 18.6 8.7 40.3 -0.3
H -0.783 -1.373 0.471 -0.812 -1.388 0.503 -2.8 69.9 10.1 -0.3
H -0.085 1.206 -1.103 -0.197 1.256 -0.947 -10.4 59.2 -19.0 0.6
H 1.879 0.164 -1.659 1.967 0.126 -1.510 -38.2 -47.8 58.9 3.6
H 1.457 -1.349 -0.625 1.468 -1.329 -0.505 41.1 -135.9 59.7 2.4

Sum of the work: 95.1 kcal/mol. Energy above the relaxed shape: 97.3 kcal/mol